## Conformers (calculated, isolated molecules, atoms numbered as in the SMILES, hydrogens last, machine-learned potential, ±0.1 kcal/mol)

### CP(C)c1ccc(/N=C/[C@@H]2C[C@H]3[C@@H](C(=O)O)C[C@H]3N2)o1

{"conformer": "1", "shape": "C1-P2-C4-C5 -134°; C6-C7-N8-C9 179°; N8-C9-C10-C11 100°; C12-C13-C14-O15 87°; C13-C14-O16-H35 177°", "energy_above_the_lowest_kcal_per_mol": 0.00}
{"conformer": "2", "shape": "C1-P2-C4-C5 -105°; C6-C7-N8-C9 -176°; N8-C9-C10-C11 104°; C12-C13-C14-O15 87°; C13-C14-O16-H35 177°", "energy_above_the_lowest_kcal_per_mol": 1.30}
{"conformer": "3", "shape": "C1-P2-C4-C5 107°; C6-C7-N8-C9 -180°; N8-C9-C10-C11 123°; C12-C13-C14-O15 -117°; C13-C14-O16-H35 -7°; hydrogen bond O16-H···N19 1.76 Å", "energy_above_the_lowest_kcal_per_mol": 1.51}
{"conformer": "4", "shape": "C1-P2-C4-C5 -131°; C6-C7-N8-C9 178°; N8-C9-C10-C11 114°; C12-C13-C14-O15 88°; C13-C14-O16-H35 177°", "energy_above_the_lowest_kcal_per_mol": 1.71}
{"conformer": "5", "shape": "C1-P2-C4-C5 64°; C6-C7-N8-C9 180°; N8-C9-C10-C11 123°; C12-C13-C14-O15 -118°; C13-C14-O16-H35 -7°; hydrogen bond O16-H···N19 1.77 Å", "energy_above_the_lowest_kcal_per_mol": 3.00}

### CP(C)c1ccc(/N=C/[C@@H]2C[C@H]3[C@H](C[C@@H]3C(=O)O)N2)o1

{"conformer": "1", "shape": "C1-P2-C4-C5 6°; C6-C7-N8-C9 179°; N8-C9-C10-C11 128°; C14-C15-C16-O17 -4°; C15-C16-O18-H38 177°", "energy_above_the_lowest_kcal_per_mol": 0.00}
{"conformer": "2", "shape": "C1-P2-C4-C5 108°; C6-C7-N8-C9 178°; N8-C9-C10-C11 -120°; C14-C15-C16-O17 -21°; C15-C16-O18-H38 177°", "energy_above_the_lowest_kcal_per_mol": 1.26}
{"conformer": "3", "shape": "C1-P2-C4-C5 130°; C6-C7-N8-C9 -179°; N8-C9-C10-C11 105°; C14-C15-C16-O17 -12°; C15-C16-O18-H38 177°; hydrogen bond N19-H···N8 2.23 Å", "energy_above_the_lowest_kcal_per_mol": 1.51}
{"conformer": "4", "shape": "C1-P2-C4-C5 129°; C6-C7-N8-C9 -180°; N8-C9-C10-C11 31°; C14-C15-C16-O17 -12°; C15-C16-O18-H38 177°", "energy_above_the_lowest_kcal_per_mol": 2.45}
{"conformer": "5", "shape": "C1-P2-C4-C5 -129°; C6-C7-N8-C9 -23°; N8-C9-C10-C11 -114°; C14-C15-C16-O17 130°; C15-C16-O18-H38 -179°", "energy_above_the_lowest_kcal_per_mol": 2.78}

### CP(C)c1ccc(/N=C\[C@@H]2CCCCO2)c2ccccc12

{"conformer": "1", "shape": "C1-P2-C4-C5 2°; C6-C7-N8-C9 94°; N8-C9-C10-C11 -93°; C9 on C10 equatorial", "energy_above_the_lowest_kcal_per_mol": 0.00}
{"conformer": "2", "shape": "C1-P2-C4-C5 48°; C6-C7-N8-C9 -79°; N8-C9-C10-C11 -81°; C9 on C10 equatorial", "energy_above_the_lowest_kcal_per_mol": 0.65}
{"conformer": "3", "shape": "C1-P2-C4-C5 102°; C6-C7-N8-C9 76°; N8-C9-C10-C11 180°; C9 on C10 equatorial", "energy_above_the_lowest_kcal_per_mol": 2.69}
{"conformer": "4", "shape": "C1-P2-C4-C5 1°; C6-C7-N8-C9 66°; N8-C9-C10-C11 162°; C9 on C10 axial", "energy_above_the_lowest_kcal_per_mol": 3.61}

### CP(C)c1ccc(NC(=O)N[C@@H]2Cc3nnncc3N2)nn1

{"conformer": "1", "shape": "C1-P2-C4-C5 132°; C6-C7-N8-C9 179°; C7-N8-C9-O10 -179°; N8-C9-N11-C12 180°; C9-N11-C12-C13 172°; hydrogen bond N11-H···N21 1.90 Å; hydrogen bond N20-H···O10 2.25 Å", "energy_above_the_lowest_kcal_per_mol": 0.00}
{"conformer": "2", "shape": "C1-P2-C4-C5 169°; C6-C7-N8-C9 -180°; C7-N8-C9-O10 -177°; N8-C9-N11-C12 -177°; C9-N11-C12-C13 -179°; hydrogen bond N11-H···N21 1.91 Å", "energy_above_the_lowest_kcal_per_mol": 1.36}
{"conformer": "3", "shape": "C1-P2-C4-C5 70°; C6-C7-N8-C9 -179°; C7-N8-C9-O10 177°; N8-C9-N11-C12 175°; C9-N11-C12-C13 -89°; hydrogen bond N11-H···N21 1.88 Å", "energy_above_the_lowest_kcal_per_mol": 2.80}
{"conformer": "4", "shape": "C1-P2-C4-C5 123°; C6-C7-N8-C9 -11°; C7-N8-C9-O10 2°; N8-C9-N11-C12 -176°; C9-N11-C12-C13 175°", "energy_above_the_lowest_kcal_per_mol": 3.26}
{"conformer": "5", "shape": "C1-P2-C4-C5 79°; C6-C7-N8-C9 -6°; C7-N8-C9-O10 0°; N8-C9-N11-C12 -175°; C9-N11-C12-C13 -178°", "energy_above_the_lowest_kcal_per_mol": 4.10}